# Bonds broken and formed (computed, gas phase, 298.15 K, bond dissociation enthalpies in kJ/mol, from a machine-learned potential, ±2 kJ/mol)

NC(=O)C1CCN1 + hydrogen chloride (Cl) → NC(=O)C1CC(Cl)N1 + hydrogen ([H][H])
Broken: C-H in NC(=O)C1CCN1 398.5, Cl-H in hydrogen chloride (Cl) 431.1
Formed: C-Cl in NC(=O)C1CC(Cl)N1 350.7, H-H in hydrogen ([H][H]) 435.4
ΔH = 829.6 - 786.1 = 43.5 kJ/mol

CC(C)C(C)CCC1CC1 + hydrogen bromide (Br) → BrCC1CC1 + CC(C)C(C)C
Broken: C-C in CC(C)C(C)CCC1CC1 357.7, Br-H in hydrogen bromide (Br) 364.7
Formed: C-Br in BrCC1CC1 287.7, C-H in CC(C)C(C)C 423.5
ΔH = 722.4 - 711.2 = 11.2 kJ/mol

C[Si](C)(C)CN(C=O)CCC#N + hydrogen fluoride (F) → N#CCF + CN(C=O)C[Si](C)(C)C
Broken: C-C in C[Si](C)(C)CN(C=O)CCC#N 315.4, F-H in hydrogen fluoride (F) 570.3
Formed: C-F in N#CCF 412.9, C-H in CN(C=O)C[Si](C)(C)C 387.0
ΔH = 885.7 - 799.9 = 85.8 kJ/mol